## Conformers of CO[C@H]1CCC(=O)[C@H](C#N)C1 (computed, gas phase, atoms numbered as in the SMILES, hydrogens last, ±0.1 kcal/mol)

{"conformer": "1", "shape": "C1-O2-C3-C4 71°", "relative_energy_kcal_per_mol": 0.00}
{"conformer": "2", "shape": "C1-O2-C3-C4 166°", "relative_energy_kcal_per_mol": 0.02}
{"conformer": "3", "shape": "C1-O2-C3-C4 160°", "relative_energy_kcal_per_mol": 0.78}
{"conformer": "4", "shape": "C1-O2-C3-C4 -57°", "relative_energy_kcal_per_mol": 3.31}
{"conformer": "5", "shape": "C1-O2-C3-C4 159°", "relative_energy_kcal_per_mol": 3.86}